## Calculated heats of reaction (isolated molecules, 298.15 K, ±0.6 to 1.1 kcal/mol)

| reaction | heat of reaction (kcal/mol) | Gibbs energy of reaction (kcal/mol) | log10 K |
| --- | --- | --- | --- |
| CSc1cncnn1 + ClCl = CSc1nncnc1Cl + Cl | -30.6 | -29.8 | 21.9 |
| CSc1cnn(C)n1 + O[N+](=O)[O-] = CSc1nn(C)nc1[N+](=O)[O-] + O | -25.2 | -23.4 | 17.2 |
| CSc1cnn[nH]1 + ClCl = ClCSc1cnn[nH]1 + Cl | -27.6 | -27.0 | 19.8 |
| CSc1cnnc(C(=NO)[N+](=O)[O-])c1Cl + C = CSc1cnnc(C)c1Cl + O=[N+]([O-])C=NO | 2.1 | -1.1 | 0.8 |
| CSc1cnnc(CNC2CCC3CCCC3CCO2)n1 + ClCl = CSc1cnnc(CNC2OCCC3CCCC3CC2Cl)n1 + Cl | -27.8 | -27.7 | 20.3 |
| CSc1cnncc1O + ClCl = CSc1c(O)cnnc1Cl + Cl | -29.1 | -28.3 | 20.7 |